# Proton affinities, calculated (gas phase, 298.15 K, ±2 kJ/mol)

## CC(=O)ON1CC(S(C)(=O)=O)CC1=O

ion formed,atom,proton affinity (kJ/mol)
CC(=O)ON1CC(S(C)(=O)=O)CC1=[OH+],O,871
CC(=O)ON1CC(S(C)(=O)=[OH+])CC1=O,O,855

## CCc1ccc(N)nc1

ion formed,atom,proton affinity (kJ/mol)
CCc1ccc(N)[nH+]c1,N,962
CCc1ccc([NH3+])nc1,N,885

## FCCN=C=S

ion formed,atom,proton affinity (kJ/mol)
FCC[NH+]=C=S,N,802
FCCN=C=[SH+],S,788

## C[Si](C)(C)CC(Cl)=C=O

ion formed,atom,proton affinity (kJ/mol)
C[Si](C)(C)CC(Cl)=C=[OH+],O,704